**Proton affinities, calculated (isolated molecules, 298.15 K, from a machine-learned potential, ±0.5 kcal/mol)**

CC1(N)OCCO1:

{"ion_formed": "CC1([NH3+])OCCO1", "atom": "N", "proton_affinity_kcal_per_mol": 218.4}

NCCCC(Cl)C1CO1:

{"ion_formed": "[NH3+]CCCC(Cl)C1CO1", "atom": "N", "proton_affinity_kcal_per_mol": 230.7}

N#Cc1ccc(COP(=O)(O)OP(=O)(O)O)cc1:

{"ion_formed": "N#Cc1ccc(COP(=O)(O)OP(O)(O)=[OH+])cc1", "atom": "O", "proton_affinity_kcal_per_mol": 204.0}
{"ion_formed": "N#Cc1ccc(COP(O)(=[OH+])OP(=O)(O)O)cc1", "atom": "O", "proton_affinity_kcal_per_mol": 202.3}
{"ion_formed": "[NH+]#Cc1ccc(COP(=O)(O)OP(=O)(O)O)cc1", "atom": "N", "proton_affinity_kcal_per_mol": 196.4}
{"ion_formed": "N#Cc1ccc(COP(=O)(O)[OH+]P(=O)(O)O)cc1", "atom": "O", "proton_affinity_kcal_per_mol": 170.5}

CCN1CCCC(NN)C1Br:

{"ion_formed": "CC[NH+]1CCCC(NN)C1Br", "atom": "N", "proton_affinity_kcal_per_mol": 225.2}

C=NC(=O)CC(F)(F)F:

{"ion_formed": "C=[NH+]C(=O)CC(F)(F)F", "atom": "N", "proton_affinity_kcal_per_mol": 200.8}
{"ion_formed": "C=NC(=[OH+])CC(F)(F)F", "atom": "O", "proton_affinity_kcal_per_mol": 193.3}

NCOC(=O)CC1CC1:

{"ion_formed": "[NH3+]COC(=O)CC1CC1", "atom": "N", "proton_affinity_kcal_per_mol": 213.9}
{"ion_formed": "NCOC(=[OH+])CC1CC1", "atom": "O", "proton_affinity_kcal_per_mol": 208.0}